A relaxed molecule: calculated positions (Å); atoms in the order of the SMILES, hydrogens last

atom  x (Å)   y (Å)   z (Å)
C1    0.246   0.949   -2.557
O2    -0.029  1.600   -1.319
C3    -0.121  0.801   -0.242
C4    -0.372  1.633   0.989
C5    0.904   2.009   1.700
F6    1.738   2.688   0.911
F7    0.639   2.776   2.762
F8    1.564   0.931   2.141
N9    -0.002  -0.454  -0.342
C10   -0.101  -1.304  0.825
C11   -0.628  -2.692  0.492
N12   -0.691  -2.984  -0.824
O13   -0.941  -3.461  1.380
H14   0.311   1.742   -3.291
H15   -0.557  0.260   -2.809
H16   1.183   0.399   -2.497
H17   -0.868  2.556   0.699
H18   -0.995  1.103   1.704
H19   -0.740  -0.915  1.618
H20   0.890   -1.451  1.259
H21   -1.009  -3.894  -1.102
H22   -0.421  -2.290  -1.495

Bonds of each atom but hydrogen, with their lengths:
C1: O2 1.426, H14 1.083, H15 1.088, H16 1.088
O2: C1 1.426, C3 1.344
C3: O2 1.344, C4 1.507, N9 1.265
C4: C3 1.507, C5 1.508, H17 1.087, H18 1.086
C5: C4 1.508, F6 1.334, F7 1.337, F8 1.339
F6: C5 1.334
F7: C5 1.337
F8: C5 1.339
N9: C3 1.265, C10 1.447
C10: N9 1.447, C11 1.522, H19 1.090, H20 1.092
C11: C10 1.522, N12 1.349, O13 1.216
N12: C11 1.349, H21 1.003, H22 1.002
O13: C11 1.216

Double bonds: C3=N9, C11=O13

SMILES: CO/C(CC(F)(F)F)=N/CC(N)=O